Enthalpies of homolysis of COC=CC1CO1, computed (gas phase, 298.15 K, ±0.019 eV)

| bond | radicals formed | enthalpy of homolysis (eV) |
| --- | --- | --- |
| C-O | [CH3] (methyl radical) + [O]C=CC1CO1 | 2.647 |
| C-H | COC=C[C]1CO1 + [H] (hydrogen atom) | 4.115 |
| C-H | [CH2]OC=CC1CO1 + [H] (hydrogen atom) | 4.248 |
| C-O | C[O] (methoxy radical) + [CH]=CC1CO1 | 4.378 |
| C-H | COC=CC1[CH]O1 + [H] (hydrogen atom) | 4.502 |
| C-C | [CH]=COC + [CH]1CO1 | 4.682 |
| C-H | CO[C]=CC1CO1 + [H] (hydrogen atom) | 4.740 |
| C-H | COC=[C]C1CO1 + [H] (hydrogen atom) | 4.802 |